Calculated positions (Å), relaxed molecules. Atoms in the order of the SMILES, hydrogens last

C#CC[C@@](N)(O)Cc1ccc(C)cc1

29
C#CC[C@@](N)(O)Cc1ccc(C)cc1
C -3.045 2.419 -2.555
C -2.734 2.503 -1.392
C -2.303 2.585 0.000
C -1.067 1.722 0.308
N 0.030 2.181 -0.514
O -0.710 1.925 1.663
C -1.413 0.232 0.176
C -0.214 -0.668 0.258
C 0.384 -0.969 1.484
C 1.514 -1.774 1.543
C 2.085 -2.306 0.385
C 3.285 -3.207 0.459
C 1.489 -2.003 -0.837
C 0.357 -1.197 -0.899
H -3.338 2.354 -3.573
H -3.108 2.269 0.664
H -2.057 3.618 0.246
H -0.272 2.318 -1.471
H 0.772 1.491 -0.520
H -0.138 2.699 1.664
H -2.123 -0.008 0.969
H -1.918 0.086 -0.780
H -0.036 -0.557 2.390
H 1.963 -1.993 2.503
H 2.983 -4.240 0.633
H 3.854 -3.178 -0.468
H 3.945 -2.915 1.275
H 1.912 -2.404 -1.750
H -0.095 -0.981 -1.860

C[S@@](=O)[C@@H](Br)CCOC(F)(F)F

20
C[S@@](=O)[C@@H](Br)CCOC(F)(F)F
C 0.976 0.342 -3.283
S -0.482 -0.404 -2.551
O -0.192 -1.852 -2.432
C -0.241 0.265 -0.869
Br -0.662 2.159 -0.912
C -1.132 -0.491 0.094
C -0.949 -0.067 1.532
O 0.441 -0.264 1.848
C 0.780 0.011 3.114
F 0.505 1.274 3.455
F 2.078 -0.184 3.249
F 0.142 -0.770 3.993
H 0.899 1.426 -3.252
H 1.850 -0.016 -2.741
H 1.008 -0.005 -4.313
H 0.810 0.176 -0.601
H -2.179 -0.351 -0.180
H -0.893 -1.550 -0.015
H -1.200 0.983 1.673
H -1.559 -0.683 2.190

NC(=O)/N=C\C=C\c1ccncc1

22
NC(=O)/N=C\C=C\c1ccncc1
N -0.175 -3.801 2.554
C -0.264 -3.346 1.277
O -1.312 -3.150 0.699
N 1.021 -3.169 0.703
C 1.284 -2.060 0.120
C 0.441 -0.878 0.021
C 0.896 0.215 -0.612
C 0.161 1.469 -0.785
C -1.184 1.624 -0.441
C -1.790 2.855 -0.634
N -1.168 3.926 -1.141
C 0.113 3.772 -1.475
C 0.811 2.580 -1.321
H 0.704 -4.162 2.876
H -1.020 -4.122 2.987
H 2.264 -1.984 -0.345
H -0.545 -0.919 0.460
H 1.895 0.191 -1.035
H -1.758 0.803 -0.038
H -2.832 2.992 -0.374
H 0.607 4.642 -1.885
H 1.852 2.520 -1.612

C[S@@](=O)CN(C=O)CC(N)=O

21
C[S@@](=O)CN(C=O)CC(N)=O
C 1.660 -1.422 -0.926
S 0.780 -0.351 -2.053
O -0.634 -0.836 -2.082
C 0.784 1.148 -1.013
N 0.201 0.982 0.283
C 1.028 0.886 1.366
O 2.238 0.820 1.292
C -1.245 1.091 0.478
C -1.823 -0.128 1.198
N -1.862 -1.254 0.462
O -2.193 -0.045 2.356
H 1.084 -1.515 -0.008
H 1.744 -2.386 -1.421
H 2.642 -1.002 -0.721
H 0.230 1.884 -1.595
H 1.825 1.455 -0.906
H 0.478 0.867 2.316
H -1.488 1.963 1.082
H -1.700 1.189 -0.505
H -1.534 -1.262 -0.498
H -2.216 -2.086 0.896

C#C[C@@H]1OCOO1

11
C#C[C@@H]1OCOO1
C -1.062 2.553 -0.227
C -0.371 1.571 -0.164
C 0.502 0.406 -0.101
O 0.028 -0.672 -0.887
C 0.060 -1.787 -0.020
O 0.960 -1.434 1.000
O 0.504 -0.074 1.235
H -1.682 3.414 -0.281
H 1.520 0.649 -0.413
H -0.933 -1.973 0.389
H 0.472 -2.653 -0.531

FC(F)(F)Oc1nccc(C2CC2)n1

21
FC(F)(F)Oc1nccc(C2CC2)n1
F 2.821 0.528 1.147
C 2.966 -0.667 0.592
F 2.935 -0.525 -0.726
F 4.155 -1.137 0.929
O 2.058 -1.572 1.046
C 0.719 -1.378 0.821
N -0.013 -2.373 1.289
C -1.324 -2.223 1.089
C -1.868 -1.123 0.447
C -0.982 -0.145 0.005
C -1.435 1.068 -0.691
C -0.551 1.648 -1.775
C -0.669 2.354 -0.471
N 0.337 -0.282 0.201
H -1.953 -3.022 1.458
H -2.931 -1.027 0.298
H -2.503 1.146 -0.830
H -1.049 2.064 -2.636
H 0.367 1.114 -1.964
H 0.171 2.290 0.203
H -1.250 3.262 -0.427